Distorted molecules: computed positions (Å) and forces (eV/Å, ±0.009); atoms in the order of the SMILES, hydrogens last

# COC[C@H]1CCN1

Energy above the relaxed shape: 0.557 eV

atom,x (Å),y (Å),z (Å),Fx (eV/Å),Fy (eV/Å),Fz (eV/Å)
C1,0.339,0.764,-2.900,-0.195,0.380,-0.626
O2,0.315,0.999,-1.548,0.303,-0.013,0.988
C3,-0.372,-0.018,-0.858,0.086,0.083,0.460
C4,-0.237,0.289,0.619,0.134,-4.029,-0.192
C5,-0.860,-0.773,1.617,-2.219,3.116,1.270
C6,0.428,-0.561,2.405,-1.272,-1.356,2.609
N7,1.038,-0.134,1.245,2.834,3.223,-3.130
H8,-0.654,0.771,-3.320,-0.584,-0.113,-0.243
H9,0.819,-0.154,-3.146,0.384,-1.010,-0.162
H10,0.893,1.547,-3.365,0.415,0.664,-0.309
H11,0.042,-1.038,-1.083,-0.263,0.839,0.171
H12,-1.428,0.031,-1.157,-0.034,-0.262,0.073
H13,-0.535,1.247,0.863,-0.580,2.147,0.376
H14,-1.855,-0.459,2.117,1.600,-0.620,-0.770
H15,-0.952,-1.717,1.200,-0.083,-1.750,-0.826
H16,0.308,0.194,3.189,-0.075,0.029,0.037
H17,0.868,-1.454,2.842,0.080,-0.042,0.219
H18,1.698,0.676,1.317,-0.532,-1.286,0.055

Bond to hydrogen, length, relaxed length, force on H away from its neighbour:
C1–H8 1.078 1.094 0.632
C1–H9 1.065 1.094 1.081
C1–H10 1.066 1.086 0.838
C3–H11 1.124 1.097 -0.893
C3–H12 1.099 1.099 0.001
C4–H13 1.033 1.096 2.248
C5–H14 1.157 1.085 -1.877
C5–H15 1.036 1.088 1.934
C6–H16 1.095 1.093 0.055
C6–H17 1.087 1.089 0.155
N7–H18 1.047 1.010 -1.326

# C#CC/C(=C\C=C)C(=O)OC

Energy above the relaxed shape: 0.328 eV

atom,x (Å),y (Å),z (Å),Fx (eV/Å),Fy (eV/Å),Fz (eV/Å)
C1,-0.441,0.098,-3.490,-0.003,-0.007,-0.019
C2,-0.446,0.690,-2.440,0.015,0.015,0.016
C3,-0.424,1.387,-1.153,0.003,-0.016,0.005
C4,-0.175,0.446,0.003,0.131,0.219,-0.327
C5,1.025,-0.096,0.278,-0.036,0.045,-0.050
C6,2.228,0.135,-0.498,0.053,-0.036,0.028
C7,3.405,-0.415,-0.169,-0.040,0.029,-0.014
C8,-1.363,0.132,0.834,-0.894,2.896,-3.123
O9,-2.453,0.626,0.660,-0.709,0.647,-0.502
O10,-1.134,-0.688,1.729,0.763,-4.474,5.045
C11,-2.251,-1.079,2.615,0.178,0.627,-0.821
H12,-0.449,-0.421,-4.415,-0.002,-0.003,-0.005
H13,0.345,2.159,-1.177,0.020,0.018,-0.012
H14,-1.381,1.880,-0.997,-0.003,-0.019,0.018
H15,1.111,-0.758,1.129,0.016,-0.006,0.005
H16,2.157,0.758,-1.380,0.003,0.000,0.003
H17,4.292,-0.239,-0.758,0.015,-0.003,-0.010
H18,3.498,-1.054,0.699,0.001,-0.002,0.006
H19,-1.897,-1.802,3.339,0.409,0.068,-0.232
H20,-2.625,-0.187,3.110,0.026,-0.036,-0.036
H21,-3.042,-1.502,2.001,0.055,0.034,0.025

Bond to hydrogen, length, relaxed length, force on H away from its neighbour:
C1–H12 1.061 1.061 0.006
C3–H13 1.090 1.090 0.027
C3–H14 1.088 1.088 -0.003
C5–H15 1.082 1.082 0.009
C6–H16 1.082 1.082 -0.003
C7–H17 1.079 1.079 0.017
C7–H18 1.082 1.082 0.006
C11–H19 1.083 1.083 -0.067
C11–H20 1.087 1.087 -0.055
C11–H21 1.087 1.087 -0.067

# O=C(O)[C@@H]1CC[C@H](C(=O)O)CC1

Energy above the relaxed shape: 0.267 eV

atom,x (Å),y (Å),z (Å),Fx (eV/Å),Fy (eV/Å),Fz (eV/Å)
O1,-0.672,-3.188,-0.508,3.454,1.584,0.753
C2,0.402,-2.609,-0.193,-2.504,-2.065,-0.482
O3,1.627,-3.194,-0.302,-0.853,-0.100,-0.184
C4,0.491,-1.240,0.392,0.164,0.925,-0.841
C5,-0.871,-0.691,0.721,-0.740,0.177,0.083
C6,-0.782,0.725,1.293,-0.173,-0.255,-0.959
C7,-0.114,1.659,0.291,0.060,1.241,0.514
C8,-0.983,1.962,-0.885,-1.136,-0.120,-1.600
O9,-0.687,1.945,-2.065,0.284,0.029,1.063
O10,-2.262,2.274,-0.528,0.591,-0.039,0.612
C11,1.235,1.157,-0.136,0.332,-1.047,0.218
C12,1.157,-0.285,-0.640,-0.261,-0.541,-0.610
H13,1.475,-4.087,-0.655,0.001,0.303,0.066
H14,1.124,-1.270,1.277,0.058,-0.127,0.135
H15,-1.535,-0.735,-0.163,0.428,0.161,0.221
H16,-1.352,-1.324,1.442,-0.274,-0.383,0.433
H17,-0.184,0.707,2.182,0.339,0.029,0.617
H18,-1.762,1.107,1.535,-0.220,-0.014,0.162
H19,0.013,2.657,0.767,-0.072,-0.458,-0.096
H20,-2.721,2.501,-1.338,-0.071,0.004,-0.323
H21,1.903,1.143,0.729,-0.034,0.232,0.039
H22,1.669,1.792,-0.888,0.137,0.207,-0.287
H23,0.550,-0.339,-1.577,0.512,0.116,0.610
H24,2.155,-0.669,-0.856,-0.024,0.139,-0.144

Bond to hydrogen, length, relaxed length, force on H away from its neighbour:
O3–H13 0.972 0.966 -0.302
C4–H14 1.088 1.096 0.147
C5–H15 1.106 1.093 -0.440
C5–H16 1.073 1.090 0.640
C6–H17 1.072 1.092 0.701
C6–H18 1.079 1.088 0.231
C7–H19 1.113 1.094 -0.460
O10–H20 0.958 0.966 0.308
C11–H21 1.093 1.093 0.007
C11–H22 1.076 1.088 0.378
C12–H23 1.118 1.092 -0.795
C12–H24 1.091 1.089 -0.042

# CC(=O)Cc1cccc(CC(F)(F)F)c1

Energy above the relaxed shape: 3.903 eV

atom,x (Å),y (Å),z (Å),Fx (eV/Å),Fy (eV/Å),Fz (eV/Å)
C1,1.623,-0.782,-2.326,-2.305,-2.718,-5.502
C2,2.206,-1.583,-1.306,1.283,-1.285,0.312
O3,2.575,-2.706,-1.554,0.241,-0.851,0.126
C4,2.336,-1.029,0.056,-2.346,-5.305,1.423
C5,0.908,-0.757,0.520,0.681,-3.720,0.072
C6,0.039,-1.805,0.769,-2.566,-3.075,0.308
C7,-1.440,-1.626,1.187,9.187,-2.060,-2.712
C8,-1.807,-0.419,1.374,-0.896,5.486,-0.258
C9,-0.957,0.720,1.036,1.429,-3.999,0.751
C10,-1.475,2.010,1.384,5.225,3.398,-6.091
C11,-1.965,2.664,0.010,-0.173,-1.036,-0.175
F12,-2.929,1.922,-0.528,-1.476,-0.260,0.690
F13,-1.059,2.554,-0.995,0.647,1.703,1.039
F14,-2.485,3.914,0.173,1.205,-0.981,-0.400
C15,0.423,0.483,0.608,-3.282,4.388,1.559
H16,0.544,-0.682,-2.215,-0.082,-0.147,0.201
H17,1.764,-1.353,-3.459,-0.385,1.387,3.340
H18,1.948,0.158,-2.514,1.438,3.008,0.084
H19,2.734,-0.147,0.012,3.020,5.001,-0.086
H20,2.938,-1.811,0.635,-1.040,1.408,-0.413
H21,0.345,-2.959,0.640,-0.355,2.917,0.289
H22,-1.798,-2.520,1.406,-2.596,-3.343,0.970
H23,-2.806,-0.323,1.724,-0.706,1.017,0.350
H24,-2.265,2.104,1.919,-4.829,0.021,4.039
H25,-0.638,2.668,1.698,-0.726,-0.171,0.206
H26,1.079,1.379,0.509,-0.597,-0.781,-0.116

Bond to hydrogen, length, relaxed length, force on H away from its neighbour:
C1–H16 1.089 1.091 0.088
C1–H17 1.277 1.085 -3.627
C1–H18 1.012 1.089 3.240
C4–H19 0.969 1.091 5.798
C4–H20 1.144 1.088 -1.718
C6–H21 1.201 1.082 -2.925
C7–H22 0.988 1.081 4.182
C8–H23 1.063 1.082 0.871
C10–H24 0.959 1.088 6.235
C10–H25 1.110 1.089 -0.591
C15–H26 1.115 1.083 -0.969